Computed isomers (gas phase, 298.15 K)

**C5H7FO2 (±0.18 kcal/mol)**

{"isomer": "COC(=O)C/C=C\\F", "relative_enthalpy_kcal_per_mol": 0.0}
{"isomer": "COC(=O)C/C=C/F", "relative_enthalpy_kcal_per_mol": 0.9}

**C10H19NO3 (±0.2 kcal/mol)**

{"isomer": "CC[C@H]1CC[C@](C)([C@@H](O)[N+](=O)[O-])CC1", "relative_enthalpy_kcal_per_mol": 0.0}
{"isomer": "CC[C@H]1CC[C@@](C)([C@@H](O)[N+](=O)[O-])CC1", "relative_enthalpy_kcal_per_mol": 1.7}

**C3HF5N4 (±0.5 kcal/mol)**

{"isomer": "FC(F)n1nnc(C(F)(F)F)n1", "relative_enthalpy_kcal_per_mol": 0.0}
{"isomer": "FC(F)n1nnnc1C(F)(F)F", "relative_enthalpy_kcal_per_mol": 3.3}
{"isomer": "FC(F)c1nnn(C(F)(F)F)n1", "relative_enthalpy_kcal_per_mol": 3.4}
{"isomer": "FC(F)c1nnnn1C(F)(F)F", "relative_enthalpy_kcal_per_mol": 5.0}

**C8H11BN6O3S (±0.3 kcal/mol)**

{"isomer": "CC(=O)N[C@@H]1[C@H](B(O)O)NCN1C#Cc1nnsn1", "relative_enthalpy_kcal_per_mol": 0.0}
{"isomer": "CC(=O)N[C@@H]1[C@@H](B(O)O)NCN1C#Cc1nnsn1", "relative_enthalpy_kcal_per_mol": 0.0}

**C4H7FS (±0.16 kcal/mol)**

{"isomer": "CSC/C=C\\F", "relative_enthalpy_kcal_per_mol": 0.0}
{"isomer": "CSC/C=C/F", "relative_enthalpy_kcal_per_mol": 0.6}

**C8H8OS (±0.2 kcal/mol)**

{"isomer": "S/C=C\\Oc1ccccc1", "relative_enthalpy_kcal_per_mol": 0.0}
{"isomer": "S/C=C/Oc1ccccc1", "relative_enthalpy_kcal_per_mol": 1.8}

**C14H20N2O2S (±0.3 kcal/mol)**

{"isomer": "C#C[C@@H]1C[C@](CO)(CCc2cc(CCO)[nH]n2)[C@H]1S", "relative_enthalpy_kcal_per_mol": 0.0}
{"isomer": "C#C[C@@H]1C[C@@](CO)(CCc2cc(CCO)[nH]n2)[C@@H]1S", "relative_enthalpy_kcal_per_mol": 1.5}
{"isomer": "C#C[C@@H]1C[C@](CO)(CCc2cc(CCO)[nH]n2)[C@@H]1S", "relative_enthalpy_kcal_per_mol": 2.0}
{"isomer": "C#C[C@@H]1C[C@@](CO)(CCc2cc(CCO)[nH]n2)[C@H]1S", "relative_enthalpy_kcal_per_mol": 3.0}

**C12H17FN8O (±0.3 kcal/mol)**

{"isomer": "NC/C(=C(\\F)C1CCCC1)c1nnnn1[C@@H](O)n1cncn1", "relative_enthalpy_kcal_per_mol": 0.0}
{"isomer": "NC/C(=C(/F)C1CCCC1)c1nnnn1[C@@H](O)n1cncn1", "relative_enthalpy_kcal_per_mol": 2.5}